## Calculated enthalpies of homolysis (isolated molecules, 298.15 K, from a machine-learned potential, ±0.5 kcal/mol)

### Oc1cnccc1C(F)(F)F

bond	radicals formed	enthalpy of homolysis (kcal/mol)
C-O	hydroxyl radical, [OH] + FC(F)(F)c1[c]cncc1	111.3
C-C	Oc1[c]ccnc1 + F[C](F)F	108.0
C-F	Oc1cnccc1[C](F)F + fluorine atom, [F]	118.2
O-H	[O]c1cnccc1C(F)(F)F + hydrogen atom, [H]	89.5
C-H	Oc1[c]nccc1C(F)(F)F + hydrogen atom, [H]	106.7
C-H	Oc1cn[c]cc1C(F)(F)F + hydrogen atom, [H]	109.3
C-H	Oc1cnc[c]c1C(F)(F)F + hydrogen atom, [H]	113.9

### Oc1cnccc1C1CC1

bond	radicals formed	enthalpy of homolysis (kcal/mol)
C-O	hydroxyl radical, [OH] + [c]1cnccc1C1CC1	110.6
C-C	Oc1[c]ccnc1 + [CH]1CC1	113.9
O-H	[O]c1cnccc1C1CC1 + hydrogen atom, [H]	85.9
C-H	Oc1[c]nccc1C1CC1 + hydrogen atom, [H]	106.4
C-H	Oc1cn[c]cc1C1CC1 + hydrogen atom, [H]	108.2
C-H	Oc1cnc[c]c1C1CC1 + hydrogen atom, [H]	112.8
C-H	Oc1cnccc1[C]1CC1 + hydrogen atom, [H]	97.3
C-H	Oc1cnccc1C1[CH]C1 + hydrogen atom, [H]	108.8

### Oc1cnccc1Cc1ccccc1

bond	radicals formed	enthalpy of homolysis (kcal/mol)
C-O	hydroxyl radical, [OH] + [c]1cnccc1Cc1ccccc1	112.3
C-C	Oc1[c]ccnc1 + benzyl radical, [CH2]c1ccccc1	92.7
C-C	[CH2]c1ccncc1O + phenyl radical, [c]1ccccc1	91.8
O-H	[O]c1cnccc1Cc1ccccc1 + hydrogen atom, [H]	86.9
C-H	Oc1[c]nccc1Cc1ccccc1 + hydrogen atom, [H]	106.6
C-H	Oc1cn[c]cc1Cc1ccccc1 + hydrogen atom, [H]	108.2
C-H	Oc1cnc[c]c1Cc1ccccc1 + hydrogen atom, [H]	112.6
C-H	Oc1cnccc1[CH]c1ccccc1 + hydrogen atom, [H]	84.2
C-H	Oc1cnccc1Cc1[c]cccc1 + hydrogen atom, [H]	112.7
C-H	Oc1cnccc1Cc1c[c]ccc1 + hydrogen atom, [H]	112.8
C-H	Oc1cnccc1Cc1cc[c]cc1 + hydrogen atom, [H]	113.1